## Electron affinities of radicals, calculated (gas phase, 298.15 K, from a machine-learned potential, ±0.02 eV)

radical,anion,electron affinity (eV)
[O]CC(O)COc1ccccc1,[O-]CC(O)COc1ccccc1,2.624
[O]C(CO)COc1ccccc1,[O-]C(CO)COc1ccccc1,2.905
CC(C)c1cccc2c1[N]C(Cl)=C2,CC(C)c1cccc2cc(Cl)[n-]c12,2.791
[CH2]C(=O)NC(S(C)(=O)=O)S(=O)(=O)c1ccc(F)cn1,[CH2-]C(=O)NC(S(C)(=O)=O)S(=O)(=O)c1ccc(F)cn1,2.576
CC(=O)[N]C(S(C)(=O)=O)S(=O)(=O)c1ccc(F)cn1,CC(=O)[N-]C(S(C)(=O)=O)S(=O)(=O)c1ccc(F)cn1,3.955
CC(=O)N[C](S(C)(=O)=O)S(=O)(=O)c1ccc(F)cn1,CC(=O)N[C-](S(C)(=O)=O)S(=O)(=O)c1ccc(F)cn1,3.220
[CH2]S(=O)(=O)C(NC(C)=O)S(=O)(=O)c1ccc(F)cn1,[CH2-]S(=O)(=O)C(NC(C)=O)S(=O)(=O)c1ccc(F)cn1,2.989
COC(=O)[C]1CC(=O)N(NC(C)=O)C1,COC(=O)[C-]1CC(=O)N(NC(C)=O)C1,2.166
COC(=O)C1[CH]C(=O)N(NC(C)=O)C1,COC(=O)C1[CH-]C(=O)N(NC(C)=O)C1,2.317
COC(=O)C1CC(=O)N([N]C(C)=O)C1,COC(=O)C1CC(=O)N([N-]C(C)=O)C1,2.699
[CH2]C(=O)NN1CC(C(=O)OC)CC1=O,[CH2-]C(=O)NN1CC(C(=O)OC)CC1=O,2.133
[CH2]C(=O)CC(=O)OCC(C)(C)C,[CH2-]C(=O)CC(=O)OCC(C)(C)C,2.259
CC(=O)[CH]C(=O)OCC(C)(C)C,CC(=O)[CH-]C(=O)OCC(C)(C)C,2.815
O=C(Br)[CH]CC(=O)C(F)(F)F,O=C(Br)[CH-]CC(=O)C(F)(F)F,3.177
O=C(Br)C[CH]C(=O)C(F)(F)F,O=C(Br)C[CH-]C(=O)C(F)(F)F,3.171
[CH2]C(=O)c1cnc(C(F)(F)F)cn1,[CH2-]C(=O)c1cnc(C(F)(F)F)cn1,2.599
C=CC[N]S(=O)(=O)CN,C=CC[N-]S(=O)(=O)CN,3.138
C=CCNS(=O)(=O)[CH]N,C=CCNS(=O)(=O)[CH-]N,1.630
C=CCNS(=O)(=O)C[NH],C=CCNS(=O)(=O)C[NH-],2.194